Relaxed molecules, calculated positions (Å). Atoms in the order of the SMILES, hydrogens last

atom x y z
N1 -0.48 -2.61 -0.05
C2 -0.23 -1.34 0.33
O3 -0.14 -1.04 1.51
C4 -0.06 -0.35 -0.80
C5 -0.43 1.09 -0.47
C6 0.49 1.88 0.44
O7 0.48 1.54 1.75
Br8 2.36 1.79 -0.33
H9 -0.53 -2.87 -1.01
H10 -0.52 -3.32 0.66
H11 -0.65 -0.68 -1.66
H12 0.99 -0.39 -1.10
H13 -1.43 1.13 -0.02
H14 -0.49 1.64 -1.42
H15 0.30 2.95 0.36
H16 0.33 0.57 1.81

Bonds of each atom but hydrogen, with their lengths:
N1: C2 1.35, H9 1.00, H10 1.00
C2: N1 1.35, O3 1.22, C4 1.51
O3: C2 1.22
C4: C2 1.51, C5 1.52, H11 1.09, H12 1.09
C5: C4 1.52, C6 1.52, H13 1.10, H14 1.10
C6: C5 1.52, O7 1.35, Br8 2.02, H15 1.09
O7: C6 1.35, H16 0.98
Br8: C6 2.02

Double bond: C2=O3

C6 [C@@H]: H15, O7, Br8 clockwise seen from C5

SMILES: NC(=O)CC[C@@H](O)Br

atom x y z
N1 1.19 1.78 2.30
C2 0.44 0.93 2.08
C3 -0.43 -0.20 1.70
O4 -1.24 -0.51 2.83
C5 -1.33 0.22 0.52
C6 -0.57 0.54 -0.74
C7 -0.33 -0.45 -1.69
C8 0.42 -0.13 -2.82
N9 0.94 1.08 -3.05
C10 0.71 2.02 -2.13
C11 -0.03 1.80 -0.97
B12 0.50 -1.45 1.30
O13 -0.16 -2.64 1.32
O14 1.81 -1.39 0.98
H15 -1.41 -1.46 2.80
H16 -1.92 1.08 0.84
H17 -2.01 -0.61 0.35
H18 -0.73 -1.44 -1.57
H19 0.61 -0.88 -3.58
H20 1.13 2.99 -2.33
H21 -0.17 2.60 -0.26
H22 0.41 -3.38 1.11
H23 2.19 -0.51 1.02

Bonds of each atom but hydrogen, with their lengths:
N1: C2 1.15
C2: N1 1.15, C3 1.48
C3: C2 1.48, O4 1.42, C5 1.54, B12 1.61
O4: C3 1.42, H15 0.97
C5: C3 1.54, C6 1.51, H16 1.09, H17 1.09
C6: C5 1.51, C7 1.39, C11 1.39
C7: C6 1.39, C8 1.39, H18 1.07
C8: C7 1.39, N9 1.34, H19 1.08
N9: C8 1.34, C10 1.34
C10: N9 1.34, C11 1.39, H20 1.08
C11: C6 1.39, C10 1.39, H21 1.08
B12: C3 1.61, O13 1.36, O14 1.35
O13: B12 1.36, H22 0.96
O14: B12 1.35, H23 0.96

Triple bond: N1#C2
Aromatic bonds: C6:C7, C6:C11, C7:C8, C8:N9, N9:C10, C10:C11

SMILES: N#C[C@@](O)(Cc1ccncc1)B(O)O